Enthalpies of isomers, calculated (isolated molecules, 298.15 K, machine-learned potential, ±0.3 kcal/mol):

C3H7ClO2

isomer,ΔH relative to the lowest isomer listed (kcal/mol)
OCC(Cl)CO,0.0
OCOCCCl,5.6
COC[C@H](O)Cl,8.0
OCCOCCl,8.6
COCOCCl,14.0
OOCCCCl,56.7

C11H18N2Si

isomer,ΔH relative to the lowest isomer listed (kcal/mol)
C[Si](C)(C)/C=N/Cc1ccc(N)cc1,0.0
C[Si](C)(C)/C=N\Cc1ccc(N)cc1,3.2